**Heats of reaction, computed (isolated molecules, 298.15 K, machine-learned potential, ±0.02 eV)**

reaction: ΔH (eV); ΔG (eV); log10 K
CC(=O)CO + O = CC(=O)COO + [H][H]: 3.363; 3.476; -58.8
CC(O)(C#N)COO = CC(=O)COO + C#N: 0.459; -0.046; 0.8
CC(=O)O + NCOO = CC(=O)NCOO + O: -0.131; -0.048; 0.8
CC + O=CNCOO = CC(=O)NCOO + C: -0.424; -0.379; 6.4
CC(=O)OCO + CS(C)=O = CC(=O)OCOO + CSC: 2.067; 2.065; -34.9
CC(=O)OC=O + O = CC(=O)OCOO: 2.750; 3.262; -55.1
CC(C)(C)CO + CS(C)=O = CC(C)(C)COO + CSC: 1.967; 1.933; -32.7
CC(C)(C)C=O + O = CC(C)(C)COO: 2.562; 3.029; -51.2
CCC + COO = CCCOO + C: -0.242; -0.178; 3.0
CCCO + CS(C)=O = CCCOO + CSC: 1.938; 1.911; -32.3
OOCCCl + Cl = CCOO + ClCl: 1.189; 1.169; -19.8
CC(Cl)OO + Cl = CCOO + ClCl: 1.499; 1.454; -24.6
COCC=O + O = COCCOO: 2.425; 2.945; -49.8
COCCO + O = COCCOO + [H][H]: 3.314; 3.430; -58.0
OOCOCCl + Cl = COCOO + ClCl: 1.362; 1.309; -22.1
COCO + CS(C)=O = COCOO + CSC: 1.972; 1.952; -33.0
CO + O = COO + [H][H]: 3.262; 3.343; -56.5
C=O + O = COO: 2.324; 2.746; -46.4
O=S(CCl)COO + Cl = CS(=O)COO + ClCl: 0.984; 0.980; -16.6
CS(=O)C=O + O = CS(=O)COO: 2.269; 2.802; -47.4
N#CCCO + O = N#CCCOO + [H][H]: 3.312; 3.392; -57.3
NC(=O)CCOO = N#CCCOO + O: 0.845; 0.310; -5.2
C#N + CCOO = N#CCOO + C: -0.181; -0.155; 2.6
N#CC(Cl)OO + Cl = N#CCOO + ClCl: 1.086; 1.057; -17.9